# Conformers, computed (gas phase, atoms numbered as in the SMILES, hydrogens last, from a machine-learned potential, ±0.4 kJ/mol)

## O=C(N[C@H]1CO[C@H]2CCOC[C@H]2C1)c1csnc1S(=O)(=O)NCO

| conformer | shape | energy above the lowest (kJ/mol) |
| --- | --- | --- |
| 1 | O1-C2-N3-C4 -12°; C2-N3-C4-C5 118°; O1-C2-C14-C15 -95°; N17-C18-S19-O20 -162°; C18-S19-N22-C23 71°; N3 on C4 equatorial; C8 on C7 axial; C11 on C12 equatorial; O6 on C7 equatorial; C13 on C12 axial; hydrogen bond O24-H···O1 1.82 Å | 0.00 |
| 2 | O1-C2-N3-C4 8°; C2-N3-C4-C5 81°; O1-C2-C14-C15 105°; N17-C18-S19-O20 26°; C18-S19-N22-C23 -102°; N3 on C4 equatorial; C8 on C7 axial; C11 on C12 equatorial; O6 on C7 equatorial; C13 on C12 axial | 17.47 |
| 3 | O1-C2-N3-C4 -3°; C2-N3-C4-C5 152°; O1-C2-C14-C15 -85°; N17-C18-S19-O20 44°; C18-S19-N22-C23 -176°; N3 on C4 axial; C8 on C7 equatorial; C11 on C12 axial; O6 on C7 axial; C13 on C12 equatorial; hydrogen bond O24-H···O10 1.84 Å | 18.20 |
| 4 | O1-C2-N3-C4 11°; C2-N3-C4-C5 143°; O1-C2-C14-C15 91°; N17-C18-S19-O20 35°; C18-S19-N22-C23 -55°; N3 on C4 axial; C8 on C7 equatorial; C11 on C12 axial; O6 on C7 axial; C13 on C12 equatorial | 24.28 |
| 5 | O1-C2-N3-C4 -2°; C2-N3-C4-C5 68°; O1-C2-C14-C15 -22°; N17-C18-S19-O20 -132°; C18-S19-N22-C23 -91°; hydrogen bond N3-H···O20 1.91 Å; hydrogen bond O24-H···O21 2.23 Å | 40.30 |

## O=C(N[C@H]1CO[C@@H]2CCOC[C@H]2C1)c1csnc1S(=O)(=O)NCO

| conformer | shape | energy above the lowest (kJ/mol) |
| --- | --- | --- |
| 1 | O1-C2-N3-C4 9°; C2-N3-C4-C5 81°; O1-C2-C14-C15 122°; N17-C18-S19-O20 3°; C18-S19-N22-C23 77°; N3 on C4 equatorial; C8 on C7 equatorial; C11 on C12 equatorial; O6 on C7 equatorial; C13 on C12 equatorial; hydrogen bond N22-H···O1 2.04 Å; hydrogen bond O24-H···O20 2.28 Å | 0.00 |
| 2 | O1-C2-N3-C4 -1°; C2-N3-C4-C5 -64°; O1-C2-C14-C15 -25°; N17-C18-S19-O20 2°; C18-S19-N22-C23 -88°; N3 on C4 equatorial; C8 on C7 equatorial; C11 on C12 equatorial; O6 on C7 equatorial; C13 on C12 equatorial; hydrogen bond N3-H···O21 1.92 Å; hydrogen bond O24-H···O20 2.21 Å | 3.34 |
| 3 | O1-C2-N3-C4 2°; C2-N3-C4-C5 145°; O1-C2-C14-C15 22°; N17-C18-S19-O20 -111°; C18-S19-N22-C23 -74°; N3 on C4 equatorial; C8 on C7 equatorial; C11 on C12 equatorial; O6 on C7 equatorial; C13 on C12 equatorial; hydrogen bond N3-H···O21 1.99 Å | 6.90 |
| 4 | O1-C2-N3-C4 0°; C2-N3-C4-C5 148°; O1-C2-C14-C15 15°; N17-C18-S19-O20 153°; C18-S19-N22-C23 -74°; N3 on C4 equatorial; C8 on C7 equatorial; C11 on C12 equatorial; O6 on C7 equatorial; C13 on C12 equatorial; hydrogen bond N3-H···O20 1.82 Å | 10.45 |
| 5 | O1-C2-N3-C4 -9°; C2-N3-C4-C5 -61°; O1-C2-C14-C15 -67°; N17-C18-S19-O20 175°; C18-S19-N22-C23 -77°; N3 on C4 equatorial; C8 on C7 equatorial; C11 on C12 equatorial; O6 on C7 equatorial; C13 on C12 equatorial; hydrogen bond N3-H···O24 2.02 Å | 13.61 |

## O=C(N[C@H]1CO[C@@H]2CCOC[C@@H]2C1)c1csnc1S(=O)(=O)NCO

| conformer | shape | energy above the lowest (kJ/mol) |
| --- | --- | --- |
| 1 | O1-C2-N3-C4 -2°; C2-N3-C4-C5 73°; O1-C2-C14-C15 -20°; N17-C18-S19-O20 108°; C18-S19-N22-C23 81°; hydrogen bond N3-H···O21 1.96 Å | 0.00 |
| 2 | O1-C2-N3-C4 -9°; C2-N3-C4-C5 170°; O1-C2-C14-C15 -118°; N17-C18-S19-O20 -136°; C18-S19-N22-C23 -77°; hydrogen bond N22-H···O1 2.05 Å; hydrogen bond O24-H···O21 2.30 Å | 3.04 |
| 3 | O1-C2-N3-C4 8°; C2-N3-C4-C5 -72°; O1-C2-C14-C15 121°; N17-C18-S19-O20 5°; C18-S19-N22-C23 77°; hydrogen bond N22-H···O1 2.05 Å; hydrogen bond O24-H···O20 2.27 Å | 4.88 |
| 4 | O1-C2-N3-C4 3°; C2-N3-C4-C5 79°; O1-C2-C14-C15 29°; N17-C18-S19-O20 128°; C18-S19-N22-C23 92°; hydrogen bond N3-H···O20 1.94 Å; hydrogen bond O24-H···O21 2.25 Å | 10.66 |
| 5 | O1-C2-N3-C4 0°; C2-N3-C4-C5 154°; O1-C2-C14-C15 19°; N17-C18-S19-O20 120°; C18-S19-N22-C23 -75°; hydrogen bond N3-H···O20 1.97 Å | 11.37 |

## O=C(N[C@H]1COC[C@H]1/N=C/Oc1cn[nH]c1)c1csnn1

| conformer | shape | energy above the lowest (kJ/mol) |
| --- | --- | --- |
| 1 | O1-C2-N3-C4 -1°; C2-N3-C4-C5 94°; C7-C8-N9-C10 -113°; N9-C10-O11-C12 2°; C10-O11-C12-C13 -103° | 0.00 |
| 2 | O1-C2-N3-C4 -15°; C2-N3-C4-C5 166°; C7-C8-N9-C10 -134°; N9-C10-O11-C12 11°; C10-O11-C12-C13 -29° | 5.54 |
| 3 | O1-C2-N3-C4 -11°; C2-N3-C4-C5 160°; C7-C8-N9-C10 -115°; N9-C10-O11-C12 3°; C10-O11-C12-C13 -127° | 6.85 |
| 4 | O1-C2-N3-C4 -9°; C2-N3-C4-C5 -179°; C7-C8-N9-C10 -134°; N9-C10-O11-C12 5°; C10-O11-C12-C13 -25° | 9.49 |
| 5 | O1-C2-N3-C4 -17°; C2-N3-C4-C5 166°; C7-C8-N9-C10 22°; N9-C10-O11-C12 -11°; C10-O11-C12-C13 -161° | 10.05 |